## Heats of reaction (calculated, gas phase, 298.15 K, ±1 kcal/mol)

reaction: reaction enthalpy (kcal/mol) | Gibbs energy of reaction (kcal/mol) | log10 K
FC(F)(F)Oc1ccc(Cc2ccccc2)o1 + ClCl (chlorine) -> FC(F)(F)Oc1cc(Cl)c(Cc2ccccc2)o1 + Cl (hydrogen chloride): -25.9 | -25.3 | 18.5
FC(F)(F)Oc1ccc(Cc2ccccc2)o1 + O[N+](=O)[O-] (nitric acid) -> O=[N+]([O-])c1ccc(Cc2ccc(OC(F)(F)F)o2)cc1 + O (water): -30.0 | -28.3 | 20.7
FC(F)(F)Oc1ccc(Cc2ccccc2)o1 + ClCl (chlorine) -> FC(F)(F)Oc1ccc(Cc2ccccc2Cl)o1 + Cl (hydrogen chloride): -29.3 | -28.4 | 20.8
FC(F)(F)Oc1ccc(Cc2ccccc2)o1 + ClCl (chlorine) -> FC(F)(F)Oc1ccc(C(Cl)c2ccccc2)o1 + Cl (hydrogen chloride): -26.9 | -26.2 | 19.2
FC(F)(F)Oc1ccc(Cc2ccccc2)o1 + O[N+](=O)[O-] (nitric acid) -> O=[N+]([O-])c1ccccc1Cc1ccc(OC(F)(F)F)o1 + O (water): -28.0 | -25.9 | 19.0
FC(F)(F)Oc1ccc(Cc2ccccc2)o1 + C (methane) -> Cc1ccc(OC(F)(F)F)o1 + Cc1ccccc1 (toluene): 2.5 | -1.0 | 0.7
FC(F)(F)c1ccc(-c2ccc(CCl)o2)cc1 + ClCl (chlorine) -> FC(F)(F)c1ccc(-c2ccc(C(Cl)Cl)o2)cc1 + Cl (hydrogen chloride): -24.4 | -23.6 | 17.3
FC(F)(F)c1ccc(-c2ccc(CCl)o2)cc1 + ClCl (chlorine) -> FC(F)(F)c1ccc(-c2ccc(CCl)o2)c(Cl)c1 + Cl (hydrogen chloride): -26.6 | -25.6 | 18.8
FC(F)(F)c1ccc(-c2ccc(CCl)o2)cc1 + O[N+](=O)[O-] (nitric acid) -> O=[N+]([O-])c1cc(-c2ccc(CCl)o2)ccc1C(F)(F)F + O (water): -21.9 | -20.0 | 14.6
FC(F)(F)c1ccc(-c2ccc(CCl)o2)cc1 + C (methane) -> Cc1ccc(-c2ccc(CCl)o2)cc1 + FC(F)F (fluoroform): 5.2 | 2.6 | -1.9
FC(F)(F)c1ccc(-c2ccc(CCl)o2)cc1 + ClCl (chlorine) -> FC(F)(F)c1ccc(-c2cc(Cl)c(CCl)o2)cc1 + Cl (hydrogen chloride): -26.3 | -25.7 | 18.8
FC(F)(F)c1ccc(-c2ccc(CCl)o2)cc1 + O[N+](=O)[O-] (nitric acid) -> O=[N+]([O-])c1cc(CCl)oc1-c1ccc(C(F)(F)F)cc1 + O (water): -23.8 | -22.0 | 16.1
FC(F)(F)c1ccc(-c2ccc(CCl)o2)cc1 + C (methane) -> CCl (chloromethane) + Cc1ccc(-c2ccc(C(F)(F)F)cc2)o1: 1.3 | -0.3 | 0.2
FC(F)(F)c1ccc(-c2ccc(CCl)o2)cc1 + O (water) -> OCc1ccc(-c2ccc(C(F)(F)F)cc2)o1 + Cl (hydrogen chloride): 5.6 | 5.8 | -4.2